## Geometry, computed (gas phase, Å, at the energy minimum)

34
C11H16N6O
H 0.1618 -3.4504 1.3515
H -0.8523 -3.3471 2.7872
N 3.6235 1.7868 -1.7997
N -1.8321 -2.7087 1.0240
C -2.9904 -0.5884 0.0461
C -1.7607 -1.3735 0.4599
H -3.7981 -0.7962 0.7485
H -3.3475 -0.8036 -0.9595
H -2.0377 -0.6005 2.3904
C -0.5995 -2.8484 1.8526
H 0.1990 -1.2401 3.1427
H 2.8750 0.8646 -4.9311
H 4.7667 1.7792 -3.5017
C 3.7927 1.5615 -3.0831
N 1.5662 0.8010 -3.3606
H -1.2398 1.6004 1.8693
H -2.2472 1.3108 -0.7840
N -0.0324 1.1207 0.2777
C 1.1068 1.5356 0.8549
C -0.0752 -1.4059 2.1040
C 2.7545 1.0597 -3.8767
O 1.2577 1.7710 2.0395
C -1.2473 -0.5694 1.6324
H 0.8020 -1.2044 1.4881
H -1.0144 -1.3056 -0.3510
C 2.3879 1.4988 -1.3369
H -0.0082 0.9192 -0.7132
H 3.0284 2.0617 0.4829
C -2.4903 0.8795 0.1870
N 1.3712 1.0253 -2.0640
C -1.2118 0.8519 1.0821
H -3.2544 1.5148 0.6297
H -1.8673 -3.4268 0.3147
N 2.2132 1.7264 -0.0038
SMILES: O=C(Nc1nccnn1)N[C@H]1CC[C@@H]2NCC[C@H]21

34
C11H16N6O
O 1.8868 -1.8571 0.9819
C 1.5054 -0.7163 1.1709
C -1.9788 0.5202 -0.8934
H -1.7190 -3.1075 -1.0664
H -2.9499 0.8737 -1.2393
H 0.6454 -1.2816 -1.3863
C 3.3560 3.3780 2.7519
H -1.3906 1.4001 -0.6283
H -2.2807 0.0564 1.2479
C 2.3222 1.5398 1.9924
H 3.3215 -0.2021 1.9067
H -3.0596 -1.1633 -2.3316
H -0.1602 -3.4625 -1.8095
N 3.4484 2.0940 2.4906
H 4.2339 3.8681 3.1526
N 1.1011 3.4795 2.0317
H -2.8490 -1.1789 0.1318
H -0.7116 -2.0783 0.8480
C -2.0673 -0.4363 0.3001
H -0.6195 0.3296 -2.5916
C -1.2563 -0.2955 -1.9663
N 1.1718 2.1790 1.7590
C -1.5773 -2.3275 -3.0676
C -0.7118 -1.1393 0.2953
H 0.0828 0.7199 1.0797
N 2.4208 0.2073 1.7193
C 2.1693 4.0836 2.5210
N 0.2717 -0.2591 0.9067
C -0.4224 -1.3729 -1.1976
H -2.3125 -3.0413 -3.4347
H 2.0740 5.1381 2.7293
N -2.1946 -1.0190 -2.8413
H -0.8048 -2.2167 -3.8317
C -0.9453 -2.7123 -1.7310
SMILES: O=C(Nc1nccnn1)N[C@H]1CC[C@@H]2NCC[C@@H]21

19
C5H4N8O2
O -2.9287 -3.9186 -0.2147
O -1.2521 -0.8087 -2.4511
N -1.7570 -2.8283 1.1983
H 2.7554 3.7518 0.0504
N 0.7488 0.6817 0.8800
H 2.6922 2.7807 2.3986
C -1.6724 -2.2571 -0.0570
N 0.0967 0.6355 -1.3609
N -2.5139 -3.8252 1.0906
H 0.1868 1.0927 -2.2543
C 2.1761 2.8685 0.2845
N 1.5005 2.3116 -0.6959
N -2.3756 -2.8968 -0.9453
C -0.7388 -0.4880 -1.4104
H -0.4059 -0.7741 0.5993
N 1.4379 1.2592 1.8611
C 2.1454 2.3381 1.5805
N -0.8975 -1.1400 -0.2151
C 0.8021 1.2169 -0.3384
SMILES: O=C(Nc1nccnn1)Nc1nnon1

47
C16H25N3O2S
H -1.8279 -4.3118 3.0874
H -1.2019 2.9410 -3.8743
C -0.6154 -1.0318 3.1240
H -1.2770 2.1926 2.1921
C -0.2630 -2.2574 0.1291
H 2.1931 2.6130 -6.7231
C 0.7579 2.4555 -3.9254
C 2.0016 2.4824 -5.6766
H 0.5210 -4.8961 2.7140
H -0.6746 -0.0300 -1.1822
O 0.7042 2.6834 -5.2547
C -0.8024 2.4943 -1.9475
H 0.0008 -2.3163 -0.9281
N 1.9214 2.1384 -3.4641
O -1.9246 2.8354 -1.6399
H -1.3139 -1.9832 0.1674
C -1.2915 1.7802 1.1709
C -1.6460 -2.1693 2.9943
C -0.0813 2.3632 0.4492
S -0.0331 -3.9798 0.6663
H 1.9240 -0.9708 -0.8352
H 0.8174 2.1590 1.0338
H 1.9312 0.4120 0.2246
C -1.0643 -3.5540 3.2686
H -2.1870 0.0159 1.5962
N -1.3219 0.3205 1.1722
H -0.1963 3.4491 0.4599
H -0.7935 -3.6156 4.3279
C -0.1841 -0.3298 1.8307
C 0.3195 0.4082 -1.2341
H 1.4139 -1.6753 1.3550
H 0.2751 -1.4018 3.6390
H 0.5137 0.4499 2.1540
H 0.6943 0.2759 -2.2484
H -2.4583 -2.0051 3.7031
H -2.1089 -2.1651 2.0074
H -2.2007 2.1264 0.6853
H -1.0243 -0.2486 3.7668
C 2.7349 2.1533 -4.5991
C 1.2701 -0.3127 -0.2596
C 0.2126 1.9279 -0.9884
H 1.1829 2.3486 -1.2611
H 0.9963 -3.2166 2.6872
H 3.7827 1.9245 -4.5410
C 0.5984 -1.1858 0.8145
N -0.4503 2.6011 -3.2946
C 0.1747 -3.8945 2.4564
SMILES: O=C(Nc1ncco1)[C@H]1CCN[C@H]2CCCCSC[C@H]2CC1